## Conformers, computed (gas phase, atoms numbered as in the SMILES, hydrogens last, from a machine-learned potential, ±0.4 kJ/mol)

### Cc1ncccc1C(=O)c1nnc(CNCO)cc1/C=N/O

conformer	shape	relative energy (kJ/mol)
1	C6-C7-C8-O9 -152°; C7-C8-C10-N11 42°; N12-C13-C14-N15 -76°; C13-C14-N15-C16 78°; C14-N15-C16-O17 -74°; hydrogen bond O17-H···N12 2.01 Å	0.0
2	C6-C7-C8-O9 -37°; C7-C8-C10-N11 -33°; N12-C13-C14-N15 -47°; C13-C14-N15-C16 175°; C14-N15-C16-O17 76°	9.0
3	C6-C7-C8-O9 37°; C7-C8-C10-N11 34°; N12-C13-C14-N15 -52°; C13-C14-N15-C16 -77°; C14-N15-C16-O17 59°	9.1
4	C6-C7-C8-O9 150°; C7-C8-C10-N11 -40°; N12-C13-C14-N15 -43°; C13-C14-N15-C16 -64°; C14-N15-C16-O17 -168°	12.3
5	C6-C7-C8-O9 -150°; C7-C8-C10-N11 39°; N12-C13-C14-N15 -67°; C13-C14-N15-C16 176°; C14-N15-C16-O17 174°	13.6

### Cc1ncccc1C(=O)c1nnc(CNCO)cc1/C=N\O

conformer	shape	relative energy (kJ/mol)
1	C6-C7-C8-O9 -154°; C7-C8-C10-N11 47°; N12-C13-C14-N15 -1°; C13-C14-N15-C16 -85°; C14-N15-C16-O17 50°; hydrogen bond O17-H···N12 2.20 Å	0.0
2	C6-C7-C8-O9 -37°; C7-C8-C10-N11 -33°; N12-C13-C14-N15 -11°; C13-C14-N15-C16 -83°; C14-N15-C16-O17 50°	1.1
3	C6-C7-C8-O9 147°; C7-C8-C10-N11 -37°; N12-C13-C14-N15 -69°; C13-C14-N15-C16 -67°; C14-N15-C16-O17 -74°	5.0
4	C6-C7-C8-O9 152°; C7-C8-C10-N11 -42°; N12-C13-C14-N15 -117°; C13-C14-N15-C16 -170°; C14-N15-C16-O17 -54°	6.7
5	C6-C7-C8-O9 -149°; C7-C8-C10-N11 36°; N12-C13-C14-N15 -160°; C13-C14-N15-C16 77°; C14-N15-C16-O17 61°	7.2

### Cc1ncccc1/C=C/[C@H]1C[C@H](N(C)C)c2ncncc21

conformer	shape	relative energy (kJ/mol)
1	C6-C7-C8-C9 -29°; C8-C9-C10-C11 125°; C11-C12-N13-C14 -64°	0.0
2	C6-C7-C8-C9 30°; C8-C9-C10-C11 124°; C11-C12-N13-C14 -63°	0.3
3	C6-C7-C8-C9 -32°; C8-C9-C10-C11 121°; C11-C12-N13-C14 72°	0.9
4	C6-C7-C8-C9 -35°; C8-C9-C10-C11 -116°; C11-C12-N13-C14 -75°	3.2
5	C6-C7-C8-C9 34°; C8-C9-C10-C11 130°; C11-C12-N13-C14 -75°	5.0

### Cc1ncccc1/C=C\[C@H]1C[C@H](N(C)C)c2ncncc21

conformer	shape	relative energy (kJ/mol)
1	C6-C7-C8-C9 -49°; C8-C9-C10-C11 115°; C11-C12-N13-C14 172°	0.0
2	C6-C7-C8-C9 48°; C8-C9-C10-C11 130°; C11-C12-N13-C14 -167°	0.9
3	C6-C7-C8-C9 108°; C8-C9-C10-C11 133°; C11-C12-N13-C14 170°	4.2
4	C6-C7-C8-C9 50°; C8-C9-C10-C11 128°; C11-C12-N13-C14 73°	4.3